Distorted molecules: computed positions (Å) and forces (eV/Å, ±0.009); atoms in the order of the SMILES, hydrogens last

**FC(F)(F)O/C=C(\OC(F)(F)F)C1CC1**

Energy above the relaxed shape: 4.89 eV

Positions:
F1 -0.88 0.87 3.27
C2 0.27 0.26 3.44
F3 0.50 -0.38 4.27
F4 1.03 1.37 3.50
O5 0.49 -0.18 2.18
C6 0.30 0.39 1.03
C7 0.54 -0.15 -0.18
O8 1.04 -1.55 -0.06
C9 0.30 -2.37 -0.80
F10 0.74 -3.60 -0.51
F11 -1.08 -2.27 -0.50
F12 0.57 -2.25 -2.11
C13 0.30 0.43 -1.40
C14 -0.88 0.39 -2.12
C15 -0.44 1.82 -1.46
H16 0.19 1.36 1.21
H17 1.17 0.44 -2.05
H18 -1.73 0.05 -1.61
H19 -0.95 0.47 -3.17
H20 -0.22 2.49 -2.17
H21 -0.95 2.17 -0.53

Forces:
F1 -4.09 -0.24 2.13
C2 -2.68 15.85 -18.78
F3 2.86 -13.63 15.55
F4 2.48 1.78 1.00
O5 2.20 -6.99 1.49
C6 0.69 -1.16 -1.68
C7 0.56 -2.82 5.41
O8 -1.40 2.23 -0.74
C9 0.30 -1.37 0.78
F10 -1.06 0.17 0.24
F11 2.70 -0.39 -1.27
F12 -1.37 0.44 0.15
C13 3.31 3.39 -2.63
C14 -3.31 2.45 0.42
C15 -1.39 -4.83 2.74
H16 -1.07 4.50 -0.57
H17 0.29 -0.06 0.03
H18 -0.97 -0.81 0.24
H19 0.24 -0.37 -1.10
H20 1.37 2.38 -2.22
H21 0.36 -0.54 -1.20

**[N-]=[N+]=NC(=O)C[C@@H]1CO1**

Energy above the relaxed shape: 2.56 eV

Positions:
N1 1.13 -3.07 2.88
N2 1.01 -2.10 2.40
N3 1.36 -1.01 1.85
C4 0.16 -0.53 0.89
O5 -0.66 -1.46 0.78
C6 0.32 0.63 0.21
C7 -0.82 0.95 -0.74
C8 -0.56 0.83 -2.25
O9 -0.67 2.00 -1.61
H10 0.25 1.43 1.03
H11 1.35 0.79 -0.08
H12 -1.86 0.91 -0.26
H13 -1.50 0.46 -2.68
H14 0.24 0.34 -2.49

Forces:
N1 -0.45 -5.20 2.82
N2 1.51 5.58 -3.24
N3 -2.30 1.87 -1.23
C4 0.11 -10.40 4.18
O5 0.58 3.14 -0.51
C6 -0.04 6.63 -0.46
C7 -0.79 -1.56 0.44
C8 -7.59 -1.78 2.22
O9 1.31 4.44 0.34
H10 0.10 -0.70 -0.64
H11 -0.15 -0.25 -0.64
H12 1.70 -0.36 -1.03
H13 0.72 0.45 -0.60
H14 5.28 -1.88 -1.66

**NC(=O)C1=C[C@@H]1c1ccc(F)cc1**

Energy above the relaxed shape: 0.70 eV

Positions:
N1 -1.02 0.74 2.84
C2 -1.88 -0.22 2.40
O3 -2.53 -0.94 3.13
C4 -1.95 -0.30 0.93
C5 -2.33 -0.94 -0.13
C6 -1.46 0.27 -0.37
C7 -0.03 0.13 -0.78
C8 0.57 1.10 -1.57
C9 1.96 1.10 -2.03
C10 2.63 -0.09 -1.53
F11 3.92 -0.20 -1.89
C12 2.07 -1.08 -0.74
C13 0.74 -0.97 -0.37
H14 -0.84 0.80 3.82
H15 -0.43 1.22 2.19
H16 -2.81 -1.78 -0.59
H17 -1.93 1.17 -0.75
H18 -0.01 1.96 -1.89
H19 2.38 1.76 -2.57
H20 2.68 -1.92 -0.43
H21 0.29 -1.73 0.25

Forces:
N1 0.02 0.00 0.01
C2 0.00 0.00 0.01
O3 -0.01 0.00 0.00
C4 0.02 0.02 0.00
C5 0.03 0.02 -0.02
C6 -0.03 0.01 0.01
C7 0.41 0.03 -0.16
C8 1.99 0.98 -1.25
C9 -5.00 -8.01 6.52
C10 -0.19 2.35 -1.37
F11 0.28 -0.33 0.11
C12 -0.14 0.34 -0.15
C13 -0.02 -0.03 0.02
H14 -0.01 0.00 -0.02
H15 -0.01 0.00 0.01
H16 -0.02 -0.02 -0.01
H17 0.00 0.01 -0.01
H18 -0.22 -0.02 0.09
H19 2.86 4.59 -3.75
H20 0.03 0.06 -0.05
H21 0.00 0.00 0.00

**O=P(O)(O)O/C=C\[C@@H]1CO1**

Energy above the relaxed shape: 1.37 eV

Positions:
O1 1.59 2.47 -1.27
P2 0.38 1.88 -0.75
O3 0.19 1.94 0.80
O4 -0.96 2.46 -1.34
O5 0.17 0.32 -1.09
C6 1.00 -0.58 -0.64
C7 1.03 -1.47 0.19
C8 -0.14 -1.64 1.08
C9 -1.52 -1.31 0.71
O10 -0.79 -0.46 1.60
H11 -0.23 1.13 1.16
H12 -0.79 2.95 -2.15
H13 2.09 -0.45 -1.34
H14 1.86 -2.15 0.35
H15 -0.01 -2.40 1.85
H16 -2.33 -1.85 1.19
H17 -1.71 -0.89 -0.26

Forces:
O1 -0.13 -0.11 0.01
P2 0.05 0.42 0.12
O3 0.02 -0.07 -0.08
O4 0.09 -0.11 -0.01
O5 -2.87 1.24 0.10
C6 7.93 4.41 -8.38
C7 -1.94 -4.89 5.68
C8 -0.24 -0.64 0.70
C9 0.04 -0.09 0.01
O10 0.07 0.08 0.01
H11 -0.03 -0.01 0.06
H12 0.00 0.03 -0.02
H13 -2.86 -0.55 2.00
H14 0.04 0.30 -0.26
H15 -0.11 -0.01 0.07
H16 -0.03 0.02 -0.01
H17 -0.04 -0.01 0.01

**C[S@@](=O)C1=CCC[C@H]1[SiH3]**

Energy above the relaxed shape: 10.05 eV

Positions:
C1 -0.04 -0.17 -2.71
S2 1.52 0.06 -1.65
O3 1.70 1.59 -1.74
C4 0.44 -0.46 -0.21
C5 0.84 -1.72 0.50
C6 -0.02 -1.86 1.77
C7 -0.51 -0.41 1.77
C8 -0.49 0.39 0.38
Si9 -0.41 2.02 0.37
H10 -0.24 -0.95 -2.76
H11 0.26 0.32 -3.78
H12 -0.72 0.49 -2.27
H13 1.76 -2.37 0.09
H14 0.51 -2.30 2.53
H15 -0.75 -2.69 1.41
H16 -1.52 -0.54 2.09
H17 -0.14 0.07 2.30
H18 -1.49 0.29 -0.05
H19 1.13 2.30 1.10
H20 -0.52 2.88 -0.51
H21 -1.30 2.47 1.25

Forces:
C1 8.98 23.24 -1.64
S2 -2.16 1.46 -0.60
O3 -0.37 -2.51 0.76
C4 6.22 -5.97 -0.58
C5 0.91 3.54 -3.11
C6 -0.73 -0.59 -5.99
C7 -11.49 -11.52 -12.02
C8 -2.85 -7.50 1.52
Si9 6.80 2.75 6.06
H10 -5.97 -22.58 -1.52
H11 -0.76 -1.35 2.50
H12 -1.15 0.74 0.58
H13 -2.27 1.34 1.03
H14 1.29 -0.22 2.33
H15 0.38 1.65 1.03
H16 -1.12 0.66 0.24
H17 10.30 12.39 14.40
H18 -0.53 -0.72 -0.47
H19 -2.19 -0.12 -0.92
H20 -0.70 4.42 -6.23
H21 -2.60 0.90 2.64

**CO[P@@](=O)(O)OCc1ccc(C(F)(F)F)cc1**

Energy above the relaxed shape: 8.93 eV

Positions:
C1 0.58 3.38 3.30
O2 0.41 2.02 3.25
P3 0.70 1.22 1.82
O4 1.96 1.63 0.95
O5 0.53 -0.20 2.06
O6 -0.67 1.64 1.13
C7 -0.63 1.72 -0.20
C8 -0.33 0.39 -0.95
C9 -1.56 -0.58 -0.69
C10 -1.69 -1.88 -1.24
C11 -0.38 -2.45 -1.53
C12 -0.14 -3.62 -2.26
F13 1.25 -4.16 -2.16
F14 -0.56 -3.90 -3.38
F15 -0.96 -4.61 -1.46
C16 0.90 -1.53 -1.68
C17 0.71 -0.07 -1.34
H18 0.48 4.00 4.24
H19 -0.33 3.84 2.68
H20 1.48 4.10 2.88
H21 1.23 -0.66 2.02
H22 -1.65 2.02 -0.79
H23 0.26 2.18 -0.69
H24 -2.60 -0.03 -0.54
H25 -2.43 -2.48 -1.18
H26 1.78 -1.95 -2.23
H27 1.71 0.45 -1.41

Forces:
C1 -1.32 6.66 -2.40
O2 2.03 -2.42 -0.79
P3 3.68 9.01 -2.62
O4 -4.38 -1.59 3.62
O5 -8.96 0.80 2.04
O6 0.17 -0.04 2.06
C7 -0.46 -0.23 -7.92
C8 -14.01 0.80 6.94
C9 -1.59 1.64 -2.71
C10 8.46 4.78 1.33
C11 4.14 6.49 -1.44
C12 1.62 -6.86 5.62
F13 -3.32 1.65 -0.32
F14 -0.79 0.51 -4.68
F15 1.50 0.91 -0.64
C16 -4.68 -0.25 0.25
C17 12.60 -6.91 -4.65
H18 -0.22 -2.27 0.11
H19 1.68 -0.73 1.04
H20 -1.28 -3.19 0.29
H21 8.77 -6.22 -0.47
H22 2.32 0.01 2.31
H23 -0.76 1.52 1.32
H24 2.38 -1.09 0.28
H25 -5.35 -3.62 0.25
H26 -0.86 0.57 1.06
H27 -1.38 0.07 0.11